Computed conformers of CC(C)[C@@H]1CCC[C@@H]1c1ccccc1 (isolated molecules, atoms numbered as in the SMILES, hydrogens last, ±0.4 kJ/mol)

{"conformer": "1", "shape": "C1-C2-C4-C5 -173°; C7-C8-C9-C10 -38°", "energy_above_the_lowest_kj_per_mol": 0.00}
{"conformer": "2", "shape": "C1-C2-C4-C5 179°; C7-C8-C9-C10 107°", "energy_above_the_lowest_kj_per_mol": 0.81}
{"conformer": "3", "shape": "C1-C2-C4-C5 -64°; C7-C8-C9-C10 173°", "energy_above_the_lowest_kj_per_mol": 6.03}
{"conformer": "4", "shape": "C1-C2-C4-C5 56°; C7-C8-C9-C10 -42°", "energy_above_the_lowest_kj_per_mol": 10.46}